Calculated reaction enthalpies from bond strengths (isolated molecules, 298.15 K, bond dissociation enthalpies in kcal/mol, ±0.5 kcal/mol):

CC(=O)c1csc(C(C)=O)n1 + F (hydrogen fluoride) -> CF (fluoromethane) + CC(=O)c1csc(C=O)n1; broken C-C in CC(=O)c1csc(C(C)=O)n1 89.0, F-H in F (hydrogen fluoride) 136.3; formed C-F in CF (fluoromethane) 110.3, C-H in CC(=O)c1csc(C=O)n1 92.8; ΔH 225.3 - 203.1 = 22.2 kcal/mol

CC(=O)c1csc(C)n1 + ClCl (chlorine) -> Cl (hydrogen chloride) + CC(=O)c1csc(CCl)n1; broken H-C in CC(=O)c1csc(C)n1 89.5, Cl-Cl in ClCl (chlorine) 57.8; formed H-Cl in Cl (hydrogen chloride) 103.0, C-Cl in CC(=O)c1csc(CCl)n1 69.1; ΔH 147.3 - 172.1 = -24.8 kcal/mol